# Geometry, calculated (isolated molecules, Å, at the energy minimum)

## CC(=O)N/C=C\C=C\N(C)C, C8H14N2O

Rotational constants (GHz): 2.969, 0.355, 0.321

25
CC(=O)N/C=C\C=C\N(C)C C8H14N2O
C -3.280 -3.027 0.621
C -1.963 -3.249 -0.081
O -1.620 -4.341 -0.490
N -1.176 -2.135 -0.208
C 0.077 -2.166 -0.822
C 0.899 -1.108 -0.914
C 0.655 0.217 -0.384
C 1.535 1.225 -0.567
N 1.386 2.542 -0.190
C 2.605 3.243 0.161
C 0.248 2.865 0.637
H -3.237 -3.507 1.597
H -3.523 -1.975 0.753
H -4.063 -3.512 0.045
H -1.526 -1.265 0.149
H 0.329 -3.134 -1.222
H 1.837 -1.267 -1.430
H -0.256 0.406 0.170
H 2.459 1.025 -1.099
H 3.380 3.005 -0.564
H 2.969 2.971 1.160
H 2.427 4.316 0.136
H 0.287 2.364 1.613
H -0.670 2.569 0.133
H 0.220 3.940 0.796

## CC(=O)N/C=C\C=C/S, C6H9NOS

Rotational constants (GHz): 2.127, 0.839, 0.673

18
CC(=O)N/C=C\C=C/S C6H9NOS
C -2.379 -0.949 -1.322
C -1.983 -0.343 -0.001
O -2.750 -0.237 0.933
N -0.684 0.109 0.060
C -0.164 0.719 1.187
C 1.095 1.177 1.297
C 2.127 1.121 0.263
C 2.534 0.048 -0.436
S 2.021 -1.616 -0.269
H -1.522 -1.258 -1.916
H -3.023 -1.802 -1.133
H -2.951 -0.211 -1.883
H -0.080 -0.049 -0.728
H -0.884 0.827 1.984
H 1.335 1.712 2.205
H 2.660 2.044 0.066
H 3.308 0.159 -1.183
H 1.340 -1.449 0.874

## CC(=O)N/C=C/C=C/[SiH3], C6H11NOSi

Rotational constants (GHz): 6.819, 0.350, 0.335

20
CC(=O)N/C=C/C=C/[SiH3] C6H11NOSi
C -2.352 -3.696 0.117
C -2.134 -2.258 -0.276
O -2.969 -1.603 -0.864
N -0.922 -1.729 0.102
C -0.573 -0.410 -0.147
C 0.598 0.138 0.214
C 0.917 1.521 -0.070
C 2.073 2.126 0.266
Si 2.419 3.899 -0.125
H -3.021 -3.723 0.975
H -1.428 -4.210 0.375
H -2.838 -4.211 -0.706
H -0.267 -2.320 0.582
H -1.341 0.146 -0.668
H 1.341 -0.456 0.736
H 0.150 2.086 -0.593
H 2.816 1.528 0.788
H 1.252 4.458 -0.836
H 2.659 4.681 1.106
H 3.619 4.034 -0.976

## CC(=O)N/C=C/C=C\c1ccc(F)cc1, C12H12FNO

Rotational constants (GHz): 1.346, 0.197, 0.177

27
CC(=O)N/C=C/C=C\c1ccc(F)cc1 C12H12FNO
C 0.554 -5.113 0.926
C 1.346 -4.050 0.211
O 2.440 -4.258 -0.272
N 0.748 -2.813 0.165
C 1.358 -1.707 -0.413
C 0.795 -0.489 -0.462
C 1.453 0.626 -1.107
C 1.014 1.899 -1.159
C -0.182 2.442 -0.498
C -0.997 3.350 -1.182
C -2.136 3.885 -0.594
C -2.444 3.513 0.702
F -3.541 4.028 1.282
C -1.652 2.641 1.425
C -0.520 2.112 0.818
H 0.997 -5.273 1.908
H -0.494 -4.850 1.053
H 0.634 -6.040 0.366
H -0.162 -2.702 0.576
H 2.336 -1.920 -0.820
H -0.191 -0.338 -0.040
H 2.371 0.391 -1.633
H 1.577 2.598 -1.766
H -0.741 3.632 -2.194
H -2.775 4.579 -1.120
H -1.915 2.399 2.444
H 0.127 1.456 1.384

## CC(=O)N/C=C\C=C\c1ccc(F)cc1, C12H12FNO

Rotational constants (GHz): 1.756, 0.172, 0.157

27
CC(=O)N/C=C\C=C\c1ccc(F)cc1 C12H12FNO
C 3.224 -1.594 -3.511
C 1.850 -1.085 -3.861
O 1.432 -1.049 -5.000
N 1.088 -0.686 -2.787
C -0.226 -0.256 -2.931
C -1.026 0.141 -1.926
C -0.671 0.202 -0.527
C -1.539 0.582 0.430
C -1.278 0.678 1.865
C -2.348 0.940 2.728
C -2.169 1.035 4.102
C -0.896 0.868 4.611
F -0.705 0.958 5.937
C 0.195 0.617 3.795
C -0.003 0.525 2.426
H 3.917 -1.286 -4.287
H 3.572 -1.239 -2.543
H 3.196 -2.683 -3.494
H 1.492 -0.750 -1.871
H -0.560 -0.269 -3.957
H -2.029 0.442 -2.194
H 0.337 -0.074 -0.237
H -2.548 0.837 0.123
H -3.338 1.068 2.313
H -2.994 1.233 4.770
H 1.175 0.503 4.234
H 0.851 0.341 1.790